Computed bond strengths (gas phase, 298.15 K, some bonds left out, ±2 kJ/mol)

COC(S)(CP(C)C)OC:

| bond | radicals formed | bond dissociation enthalpy (kJ/mol) |
| --- | --- | --- |
| C-H | [CH2]OC(S)(CP(C)C)OC + [H] (hydrogen atom) | 413 |
| C-H | [CH2]P(C)CC(S)(OC)OC + [H] (hydrogen atom) | 412 |
| C-H | COC(S)([CH]P(C)C)OC + [H] (hydrogen atom) | 402 |
| C-O | C[O] (methoxy radical) + CO[C](S)CP(C)C | 351 |
| C-C | CO[C](S)OC + [CH2]P(C)C | 339 |
| C-P | COC(S)(C[P]C)OC + [CH3] (methyl radical) | 315 |
| C-P | [CH2]C(S)(OC)OC + C[P]C | 306 |
| C-S | CO[C](CP(C)C)OC + [SH] (sulfanyl radical) | 296 |

COC([SiH3])(CC#N)OC:

| bond | radicals formed | bond dissociation enthalpy (kJ/mol) |
| --- | --- | --- |
| C-C | [CH2]C([SiH3])(OC)OC + [C]#N | 497 |
| C-H | [CH2]OC([SiH3])(CC#N)OC + [H] (hydrogen atom) | 408 |
| C-H | COC([SiH3])([CH]C#N)OC + [H] (hydrogen atom) | 387 |
| Si-H | COC([SiH2])(CC#N)OC + [H] (hydrogen atom) | 386 |
| C-O | C[O] (methoxy radical) + CO[C]([SiH3])CC#N | 335 |
| C-Si | CO[C](CC#N)OC + [SiH3] | 315 |
| C-C | CO[C]([SiH3])OC + [CH2]C#N | 306 |
| C-O | [CH3] (methyl radical) + COC([O])([SiH3])CC#N | 297 |

COC([SiH3])(CC1CCC1)OC:

| bond | radicals formed | bond dissociation enthalpy (kJ/mol) |
| --- | --- | --- |
| C-H | COC([SiH3])(CC1[CH]CC1)OC + [H] (hydrogen atom) | 422 |
| C-H | COC([SiH3])(CC1C[CH]C1)OC + [H] (hydrogen atom) | 420 |
| C-H | COC([SiH3])(C[C]1CCC1)OC + [H] (hydrogen atom) | 406 |
| C-H | COC([SiH3])([CH]C1CCC1)OC + [H] (hydrogen atom) | 405 |
| C-H | [CH2]OC([SiH3])(CC1CCC1)OC + [H] (hydrogen atom) | 401 |
| Si-H | COC([SiH2])(CC1CCC1)OC + [H] (hydrogen atom) | 386 |
| C-C | [CH2]C([SiH3])(OC)OC + [CH]1CCC1 | 373 |
| C-O | C[O] (methoxy radical) + CO[C]([SiH3])CC1CCC1 | 333 |
| C-C | CO[C]([SiH3])OC + [CH2]C1CCC1 | 333 |
| C-Si | CO[C](CC1CCC1)OC + [SiH3] | 314 |
| C-O | [CH3] (methyl radical) + COC([O])([SiH3])CC1CCC1 | 287 |

COCC(C)(OC)OC:

| bond | radicals formed | bond dissociation enthalpy (kJ/mol) |
| --- | --- | --- |
| C-H | [CH2]C(COC)(OC)OC + [H] (hydrogen atom) | 434 |
| C-H | [CH2]OC(C)(COC)OC + [H] (hydrogen atom) | 403 |
| C-H | [CH2]OCC(C)(OC)OC + [H] (hydrogen atom) | 403 |
| C-H | CO[CH]C(C)(OC)OC + [H] (hydrogen atom) | 400 |
| C-O | COC[C](C)OC + C[O] (methoxy radical) | 372 |
| C-C | COC[C](OC)OC + [CH3] (methyl radical) | 368 |
| C-O | C[O] (methoxy radical) + [CH2]C(C)(OC)OC | 360 |
| C-C | [CH2]OC + CO[C](C)OC | 349 |
| C-O | [CH3] (methyl radical) + COC(C)(C[O])OC | 349 |
| C-O | COCC(C)([O])OC + [CH3] (methyl radical) | 337 |

COCC(CC(=O)OC)(OC)OC:

| bond | radicals formed | bond dissociation enthalpy (kJ/mol) |
| --- | --- | --- |
| C-H | [CH2]OC(=O)CC(COC)(OC)OC + [H] (hydrogen atom) | 416 |
| C-O | COCC(C[C]=O)(OC)OC + C[O] (methoxy radical) | 415 |
| C-H | COCC([CH]C(=O)OC)(OC)OC + [H] (hydrogen atom) | 412 |
| C-H | [CH2]OC(COC)(CC(=O)OC)OC + [H] (hydrogen atom) | 408 |
| C-H | CO[CH]C(CC(=O)OC)(OC)OC + [H] (hydrogen atom) | 400 |
| C-H | [CH2]OCC(CC(=O)OC)(OC)OC + [H] (hydrogen atom) | 399 |
| C-C | [CH2]C(COC)(OC)OC + CO[C]=O | 393 |
| C-O | COC[C](CC(=O)OC)OC + C[O] (methoxy radical) | 369 |
| C-O | COCC(CC([O])=O)(OC)OC + [CH3] (methyl radical) | 367 |
| C-O | C[O] (methoxy radical) + [CH2]C(CC(=O)OC)(OC)OC | 358 |
| C-C | [CH2]OC + CO[C](CC(=O)OC)OC | 347 |
| C-C | COC[C](OC)OC + [CH2]C(=O)OC | 344 |
| C-O | [CH3] (methyl radical) + COC(=O)CC(C[O])(OC)OC | 343 |
| C-O | COCC([O])(CC(=O)OC)OC + [CH3] (methyl radical) | 340 |

COCC(CC(N)=O)(OC)OC:

| bond | radicals formed | bond dissociation enthalpy (kJ/mol) |
| --- | --- | --- |
| N-H | COCC(CC([NH])=O)(OC)OC + [H] (hydrogen atom) | 471 |
| C-N | COCC(C[C]=O)(OC)OC + [NH2] (amino radical) | 415 |
| C-H | COCC([CH]C(N)=O)(OC)OC + [H] (hydrogen atom) | 408 |
| C-H | [CH2]OC(COC)(CC(N)=O)OC + [H] (hydrogen atom) | 407 |
| C-H | [CH2]OCC(CC(N)=O)(OC)OC + [H] (hydrogen atom) | 404 |
| C-H | CO[CH]C(CC(N)=O)(OC)OC + [H] (hydrogen atom) | 399 |
| C-C | [CH2]C(COC)(OC)OC + N[C]=O | 374 |
| C-O | COC[C](CC(N)=O)OC + C[O] (methoxy radical) | 371 |
| C-O | C[O] (methoxy radical) + [CH2]C(CC(N)=O)(OC)OC | 359 |
| C-C | COC[C](OC)OC + [CH2]C(N)=O | 354 |
| C-O | [CH3] (methyl radical) + COC(C[O])(CC(N)=O)OC | 350 |
| C-C | [CH2]OC + CO[C](CC(N)=O)OC | 343 |
| C-O | COCC([O])(CC(N)=O)OC + [CH3] (methyl radical) | 339 |

COCC(CCF)(OC)OC:

| bond | radicals formed | bond dissociation enthalpy (kJ/mol) |
| --- | --- | --- |
| C-F | [CH2]CC(COC)(OC)OC + [F] (fluorine atom) | 468 |
| C-H | COCC([CH]CF)(OC)OC + [H] (hydrogen atom) | 423 |
| C-H | COCC(C[CH]F)(OC)OC + [H] (hydrogen atom) | 415 |
| C-H | [CH2]OC(CCF)(COC)OC + [H] (hydrogen atom) | 406 |
| C-H | [CH2]OCC(CCF)(OC)OC + [H] (hydrogen atom) | 405 |
| C-H | CO[CH]C(CCF)(OC)OC + [H] (hydrogen atom) | 400 |
| C-C | [CH2]C(COC)(OC)OC + [CH2]F | 390 |
| C-O | COC[C](CCF)OC + C[O] (methoxy radical) | 371 |
| C-C | COC[C](OC)OC + [CH2]CF | 367 |
| C-O | C[O] (methoxy radical) + [CH2]C(CCF)(OC)OC | 362 |
| C-O | [CH3] (methyl radical) + COC(C[O])(CCF)OC | 350 |
| C-C | [CH2]OC + CO[C](CCF)OC | 350 |
| C-O | COCC([O])(CCF)OC + [CH3] (methyl radical) | 340 |

COCC(CO)(OC)OC:

| bond | radicals formed | bond dissociation enthalpy (kJ/mol) |
| --- | --- | --- |
| O-H | COCC(C[O])(OC)OC + [H] (hydrogen atom) | 437 |
| C-H | [CH2]OCC(CO)(OC)OC + [H] (hydrogen atom) | 402 |
| C-H | CO[CH]C(CO)(OC)OC + [H] (hydrogen atom) | 400 |
| C-O | [CH2]C(COC)(OC)OC + [OH] (hydroxyl radical) | 398 |
| C-H | COCC([CH]O)(OC)OC + [H] (hydrogen atom) | 396 |
| C-H | [CH2]OC(CO)(COC)OC + [H] (hydrogen atom) | 395 |
| C-O | COC[C](CO)OC + C[O] (methoxy radical) | 360 |
| C-O | C[O] (methoxy radical) + [CH2]C(CO)(OC)OC | 355 |
| C-C | COC[C](OC)OC + [CH2]O | 350 |
| C-O | [CH3] (methyl radical) + COC(C[O])(CO)OC | 346 |
| C-C | [CH2]OC + CO[C](CO)OC | 346 |
| C-O | COCC([O])(CO)OC + [CH3] (methyl radical) | 327 |